# Enthalpies of isomers of C13H24OS (calculated, isolated molecules, 298.15 K, ±0.2 kcal/mol)

| isomer | relative enthalpy (kcal/mol) |
| --- | --- |
| CS[C@H]1CCCC[C@@H]2CCCOCC[C@H]21 | 0.0 |
| CS[C@H]1CCCC[C@@H]2CCCOCC[C@@H]21 | 0.5 |
| CS[C@H]1CCCC[C@H]2CCCOCC[C@H]21 | 1.7 |
| CS[C@H]1CCCC[C@H]2CCCOCC[C@@H]21 | 2.6 |